Isomers of C10H7ClN2O2 (computed, gas phase, 298.15 K, ±0.03 eV)

isomer	enthalpy above the lowest of these (eV)
COC(=O)c1ccc2nncc(Cl)c2c1	2.059
N#CCC(=O)O/N=C/c1ccc(Cl)cc1	3.071
COC(=O)c1cccc2nc(Cl)ncc12	1.083
O=C(Nc1coc(Cl)n1)c1ccccc1	1.439
O=C(Oc1cccc(Cl)c1)c1cn[nH]c1	1.673
O=c1cc(-c2ccc(Cl)cc2)[nH]c(=O)[nH]1	0.000